**Bond lengths and angles, computed (isolated molecules, atoms numbered as in the SMILES, hydrogens last)**

N=C(Cc1ccc(Cl)cc1)c1ccccc1

bond	length (Å)
N1=C2	1.276
C2-C3	1.523
C3-C4	1.500
C4:C5	1.394
C5:C6	1.390
C6:C7	1.388
C7-Cl8	1.731
C7:C9	1.388
C9:C10	1.390
C2-C11	1.489
C11:C12	1.396
C12:C13	1.392
C13:C14	1.388
C14:C15	1.394
C15:C16	1.386
C10:C4	1.394
C16:C11	1.399
N1-H17	1.019
C3-H18	1.092
C3-H19	1.092
C5-H20	1.082
C6-H21	1.080
C9-H22	1.080
C10-H23	1.082
C12-H24	1.080
C13-H25	1.081
C14-H26	1.081
C15-H27	1.081
C16-H28	1.080

angle	value (degrees)
N1-C2-C3	124.4
N1-C2-C11	118.6
C3-C2-C11	117.0
C2-C3-C4	113.9
C3-C4-C5	120.7
C3-C4-C10	120.7
C5-C4-C10	118.5
C4-C5-C6	121.1
C5-C6-C7	119.1
C6-C7-Cl8	119.5
C6-C7-C9	121.0
Cl8-C7-C9	119.5
C7-C9-C10	119.1
C9-C10-C4	121.2

N=C(Cc1ccc(Cl)cc1)c1ccco1

bond	length (Å)
N1=C2	1.279
C2-C3	1.506
C3-C4	1.511
C4:C5	1.395
C5:C6	1.388
C6:C7	1.389
C7-Cl8	1.732
C7:C9	1.387
C9:C10	1.391
C2-C11	1.461
C11:C12	1.363
C12:C13	1.428
C13:C14	1.356
C14:O15	1.356
C10:C4	1.392
O15:C11	1.364
N1-H16	1.020
C3-H17	1.091
C3-H18	1.089
C5-H19	1.082
C6-H20	1.080
C9-H21	1.080
C10-H22	1.083
C12-H23	1.075
C13-H24	1.075
C14-H25	1.074

angle	value (degrees)
N1-C2-C3	119.2
N1-C2-C11	124.2
C3-C2-C11	116.7
C2-C3-C4	112.6
C3-C4-C5	120.3
C3-C4-C10	121.0
C5-C4-C10	118.7
C4-C5-C6	120.9
C5-C6-C7	119.2
C6-C7-Cl8	119.5
C6-C7-C9	121.0
Cl8-C7-C9	119.5
C7-C9-C10	119.0
C9-C10-C4	121.2

N=C(Cc1ccc(N)cc1)c1ccncc1

bond	length (Å)
N1=C2	1.274
C2-C3	1.520
C3-C4	1.500
C4:C5	1.395
C5:C6	1.388
C6:C7	1.396
C7-N8	1.395
C7:C9	1.396
C9:C10	1.388
C2-C11	1.490
C11:C12	1.392
C12:C13	1.392
C13:N14	1.332
N14:C15	1.339
C15:C16	1.385
C10:C4	1.393
C16:C11	1.395
N1-H17	1.020
C3-H18	1.093
C3-H19	1.092
C5-H20	1.083
C6-H21	1.082
N8-H22	1.006
N8-H23	1.006
C9-H24	1.082
C10-H25	1.083
C12-H26	1.080
C13-H27	1.083
C15-H28	1.082
C16-H29	1.079

angle	value (degrees)
N1-C2-C3	124.8
N1-C2-C11	117.9
C3-C2-C11	117.2
C2-C3-C4	113.8
C3-C4-C5	120.9
C3-C4-C10	121.2
C5-C4-C10	117.8
C4-C5-C6	121.3
C5-C6-C7	120.4
C6-C7-N8	120.6
C6-C7-C9	118.6
N8-C7-C9	120.7
C7-C9-C10	120.5
C9-C10-C4	121.3

N=C(Cc1ccc([N+](=O)[O-])cc1)C(=O)O

bond	length (Å)
N1=C2	1.270
C2-C3	1.507
C3-C4	1.499
C4:C5	1.396
C5:C6	1.388
C6:C7	1.386
C7-N8	1.469
N8=O9	1.221
N8-O10	1.222
C7:C11	1.385
C11:C12	1.388
C2-C13	1.517
C13=O14	1.201
C13-O15	1.330
C12:C4	1.395
N1-H16	1.019
C3-H17	1.091
C3-H18	1.091
C5-H19	1.082
C6-H20	1.078
C11-H21	1.078
C12-H22	1.082
O15-H23	0.974

angle	value (degrees)
N1-C2-C3	128.5
N1-C2-C13	115.9
C3-C2-C13	115.6
C2-C3-C4	113.0
C3-C4-C5	120.4
C3-C4-C12	120.5
C5-C4-C12	119.1
C4-C5-C6	120.9
C5-C6-C7	118.4
C6-C7-N8	118.8
C6-C7-C11	122.4
N8-C7-C11	118.8
C7-N8-O9	117.5
C7-N8-O10	117.5

N=C(Cc1ccccc1)C(=O)O

bond	length (Å)
N1=C2	1.271
C2-C3	1.506
C3-C4	1.500
C4:C5	1.395
C5:C6	1.391
C6:C7	1.391
C7:C8	1.390
C8:C9	1.391
C2-C10	1.516
C10=O11	1.201
C10-O12	1.331
C9:C4	1.395
N1-H13	1.020
C3-H14	1.091
C3-H15	1.091
C5-H16	1.083
C6-H17	1.081
C7-H18	1.080
C8-H19	1.081
C9-H20	1.082
O12-H21	0.974

angle	value (degrees)
N1-C2-C3	128.2
N1-C2-C10	115.7
C3-C2-C10	116.1
C2-C3-C4	112.9
C3-C4-C5	120.5
C3-C4-C9	120.6
C5-C4-C9	118.8
C4-C5-C6	120.7
C5-C6-C7	120.1
C6-C7-C8	119.7
C7-C8-C9	120.1
C8-C9-C4	120.6
C2-C10-O11	122.4
C2-C10-O12	113.9